**Tautomeric equilibria, calculated (isolated molecules, 298.15 K, from a machine-learned potential, ±0.6 kcal/mol)**

| tautomer A | tautomer B | ΔH (A to B) (kcal/mol) | ΔG (A to B) (kcal/mol) |
| --- | --- | --- | --- |
| C=CC1=NC=CNN1 | CCc1nccnn1 | -26.5 | -26.7 |
| C=CC1=NNC=CN1 | CCc1nccnn1 | -22.8 | -22.9 |
| CC=C1N=CNC(C(C)(C)CCO)=N1 | CCc1ncnc(C(C)(C)CCO)n1 | -17.5 | -17.1 |
| CC=C1N=CN=C(C(C)(C)CCO)N1 | CCc1ncnc(C(C)(C)CCO)n1 | -17.5 | -17.1 |
| CC=C1N=C(C(C)(C)CCO)N=CN1 | CCc1ncnc(C(C)(C)CCO)n1 | -18.0 | -17.3 |